Bond dissociation enthalpy by substituent (calculated, gas phase, 298.15 K, from a machine-learned potential, ±2 kJ/mol)

substituent,molecule,product,bond dissociation enthalpy (kJ/mol)
dimethylamino,C#Cc1cc2ccc(N(C)C)cc2o1,C#Cc1[c]c2ccc(N(C)C)cc2o1 + [H],503.5
amino,C#Cc1cc2ccc(N)cc2o1,C#Cc1[c]c2ccc(N)cc2o1 + [H],503.8
aminomethyl,C#Cc1cc2ccc(CN)cc2o1,C#Cc1[c]c2ccc(CN)cc2o1 + [H],504.2
tert-butyl,C#Cc1cc2ccc(C(C)(C)C)cc2o1,C#Cc1[c]c2ccc(C(C)(C)C)cc2o1 + [H],504.3
methoxy,C#Cc1cc2ccc(OC)cc2o1,C#Cc1[c]c2ccc(OC)cc2o1 + [H],504.3
cyclopropyl,C#Cc1cc2ccc(C3CC3)cc2o1,C#Cc1[c]c2ccc(C3CC3)cc2o1 + [H],504.3
ethyl,C#Cc1cc2ccc(CC)cc2o1,C#Cc1[c]c2ccc(CC)cc2o1 + [H],504.3
isopropyl,C#Cc1cc2ccc(C(C)C)cc2o1,C#Cc1[c]c2ccc(C(C)C)cc2o1 + [H],504.4
methyl,C#Cc1cc2ccc(C)cc2o1,C#Cc1[c]c2ccc(C)cc2o1 + [H],504.4
acetamido,C#Cc1cc2ccc(NC(C)=O)cc2o1,C#Cc1[c]c2ccc(NC(C)=O)cc2o1 + [H],504.5
benzyl,C#Cc1cc2ccc(Cc3ccccc3)cc2o1,C#Cc1[c]c2ccc(Cc3ccccc3)cc2o1 + [H],504.5
hydroxy,C#Cc1cc2ccc(O)cc2o1,C#Cc1[c]c2ccc(O)cc2o1 + [H],504.5
phenyl,C#Cc1cc2ccc(-c3ccccc3)cc2o1,C#Cc1[c]c2ccc(-c3ccccc3)cc2o1 + [H],504.7
methylthio,C#Cc1cc2ccc(SC)cc2o1,C#Cc1[c]c2ccc(SC)cc2o1 + [H],504.7
H,C#Cc1cc2ccccc2o1,C#Cc1[c]c2ccccc2o1 + [H],504.8
vinyl,C#Cc1cc2ccc(C=C)cc2o1,C#Cc1[c]c2ccc(C=C)cc2o1 + [H],504.9
hydroxymethyl,C#Cc1cc2ccc(CO)cc2o1,C#Cc1[c]c2ccc(CO)cc2o1 + [H],505.0
mercapto,C#Cc1cc2ccc(S)cc2o1,C#Cc1[c]c2ccc(S)cc2o1 + [H],505.1
acetoxy,C#Cc1cc2ccc(OC(C)=O)cc2o1,C#Cc1[c]c2ccc(OC(C)=O)cc2o1 + [H],505.2
fluoro,C#Cc1cc2ccc(F)cc2o1,C#Cc1[c]c2ccc(F)cc2o1 + [H],505.4
ethynyl,C#Cc1ccc2cc(C#C)oc2c1,C#Cc1ccc2[c]c(C#C)oc2c1 + [H],505.5
carbamoyl,C#Cc1cc2ccc(C(N)=O)cc2o1,C#Cc1[c]c2ccc(C(N)=O)cc2o1 + [H],505.6
chloro,C#Cc1cc2ccc(Cl)cc2o1,C#Cc1[c]c2ccc(Cl)cc2o1 + [H],505.7
methoxycarbonyl,C#Cc1cc2ccc(C(=O)OC)cc2o1,C#Cc1[c]c2ccc(C(=O)OC)cc2o1 + [H],505.7
acetyl,C#Cc1cc2ccc(C(C)=O)cc2o1,C#Cc1[c]c2ccc(C(C)=O)cc2o1 + [H],505.8
bromo,C#Cc1cc2ccc(Br)cc2o1,C#Cc1[c]c2ccc(Br)cc2o1 + [H],505.8
carboxy,C#Cc1cc2ccc(C(=O)O)cc2o1,C#Cc1[c]c2ccc(C(=O)O)cc2o1 + [H],506.0
formyl,C#Cc1cc2ccc(C=O)cc2o1,C#Cc1[c]c2ccc(C=O)cc2o1 + [H],506.3
trifluoromethyl,C#Cc1cc2ccc(C(F)(F)F)cc2o1,C#Cc1[c]c2ccc(C(F)(F)F)cc2o1 + [H],506.4
methylsulfonyl,C#Cc1cc2ccc(S(C)(=O)=O)cc2o1,C#Cc1[c]c2ccc(S(C)(=O)=O)cc2o1 + [H],506.8
cyano,C#Cc1cc2ccc(C#N)cc2o1,C#Cc1[c]c2ccc(C#N)cc2o1 + [H],506.9
nitro,C#Cc1cc2ccc([N+](=O)[O-])cc2o1,C#Cc1[c]c2ccc([N+](=O)[O-])cc2o1 + [H],507.2

substituent	molecule	product	bond dissociation enthalpy (kJ/mol)
4-methoxyphenyl	COc1ccc(C(O)CC2CCC2)cc1	COc1ccc([CH]O)cc1 + [CH2]C1CCC1	316.0
trimethylsilyl	C[Si](C)(C)C(O)CC1CCC1	C[Si](C)(C)[CH]O + [CH2]C1CCC1	333.1
2-hydroxyethyl	OCCC(O)CC1CCC1	O[CH]CCO + [CH2]C1CCC1	351.4
allyl	C=CCC(O)CC1CCC1	C=CC[CH]O + [CH2]C1CCC1	355.1
tert-butyl	CC(C)(C)C(O)CC1CCC1	CC(C)(C)[CH]O + [CH2]C1CCC1	355.1
H	(2-hydroxyethyl)cyclobutane, OCCC1CCC1	[CH2]O + [CH2]C1CCC1	357.6
amino	NC(O)CC1CCC1	N[CH]O + [CH2]C1CCC1	358.6

substituent	molecule	product	bond dissociation enthalpy (kJ/mol)
2-furyl	ClCCc1ccco1	[CH2]Cl + [CH2]c1ccco1	307.0
4-methoxyphenyl	COc1ccc(CCCl)cc1	[CH2]c1ccc(OC)cc1 + [CH2]Cl	320.0
4-methylphenyl	Cc1ccc(CCCl)cc1	[CH2]c1ccc(C)cc1 + [CH2]Cl	320.8
phenyl	ClCCc1ccccc1	[CH2]Cl + [CH2]c1ccccc1	321.3
propynyl	CC#CCCCl	[CH2]C#CC + [CH2]Cl	322.7
ethynyl	C#CCCCl	C#C[CH2] + [CH2]Cl	323.2
methylthio	CSCCCl	[CH2]SC + [CH2]Cl	338.3
formyl	O=CCCCl	[CH2]C=O + [CH2]Cl	339.8
acetyl	CC(=O)CCCl	[CH2]C(C)=O + [CH2]Cl	346.8
dimethylphosphino	CP(C)CCCl	[CH2]P(C)C + [CH2]Cl	347.9
carbamoyl	NC(=O)CCCl	[CH2]C(N)=O + [CH2]Cl	356.4
phenoxy	ClCCOc1ccccc1	[CH2]Cl + [CH2]Oc1ccccc1	360.3
trimethylsilyl	C[Si](C)(C)CCCl	[CH2][Si](C)(C)C + [CH2]Cl	361.1
oxiranyl	ClCCC1CO1	[CH2]Cl + [CH2]C1CO1	362.3
hydroxy	OCCCl	[CH2]O + [CH2]Cl	362.7
isopropyl	CC(C)CCCl	[CH2]C(C)C + [CH2]Cl	371.2
2-hydroxyethyl	OCCCCCl	[CH2]CCO + [CH2]Cl	372.9
H	chloroethane, CCCl	[CH3] + [CH2]Cl	373.0
allyl	C=CCCCCl	[CH2]CC=C + [CH2]Cl	374.0
aminomethyl	NCCCCl	[CH2]CN + [CH2]Cl	374.4
hydroxymethyl	OCCCCl	[CH2]CO + [CH2]Cl	374.7
2-oxopropyl	CC(=O)CCCCl	[CH2]CC(C)=O + [CH2]Cl	375.2
fluoromethyl	FCCCCl	[CH2]CF + [CH2]Cl	375.5
propargyl	C#CCCCCl	C#CC[CH2] + [CH2]Cl	376.7
methoxymethyl	COCCCCl	[CH2]COC + [CH2]Cl	377.2
trifluoromethyl	FC(F)(F)CCCl	[CH2]C(F)(F)F + [CH2]Cl	377.8
difluoromethyl	FC(F)CCCl	[CH2]C(F)F + [CH2]Cl	379.0